## Proton affinities (calculated, gas phase, 298.15 K, from a machine-learned potential, ±0.02 eV)

### C=CC(CN)OC=C[N+](=O)[O-]

| ion formed | atom | proton affinity (eV) |
| --- | --- | --- |
| C=CC(C[NH3+])OC=C[N+](=O)[O-] | N | 9.551 |

### C=CC(CO)OC=CC(C)C

| ion formed | atom | proton affinity (eV) |
| --- | --- | --- |
| C=CC(CO)[OH+]C=CC(C)C | O | 8.759 |
| C=CC(C[OH2+])OC=CC(C)C | O | 8.469 |